**Conformers (computed, isolated molecules, atoms numbered as in the SMILES, hydrogens last, machine-learned potential, ±0.4 kJ/mol)**

CN(C)C[C@@H](CO)[C@H]1CO1:

conformer: shape | energy above the lowest (kJ/mol)
1: C1-N2-C4-C5 72°; N2-C4-C5-C6 59°; C4-C5-C6-O7 -66°; C5-C6-O7-H22 49°; C4-C5-C8-C9 93°; hydrogen bond O7-H···N2 1.97 Å | 0.00
2: C1-N2-C4-C5 -165°; N2-C4-C5-C6 64°; C4-C5-C6-O7 -67°; C5-C6-O7-H22 44°; C4-C5-C8-C9 -24°; hydrogen bond O7-H···N2 1.95 Å | 3.22
3: C1-N2-C4-C5 163°; N2-C4-C5-C6 174°; C4-C5-C6-O7 56°; C5-C6-O7-H22 57°; C4-C5-C8-C9 -163°; hydrogen bond O7-H···O10 2.00 Å | 5.90
4: C1-N2-C4-C5 156°; N2-C4-C5-C6 -55°; C4-C5-C6-O7 67°; C5-C6-O7-H22 -51°; C4-C5-C8-C9 74°; hydrogen bond O7-H···N2 1.96 Å | 7.82
5: C1-N2-C4-C5 -174°; N2-C4-C5-C6 55°; C4-C5-C6-O7 -170°; C5-C6-O7-H22 -43°; C4-C5-C8-C9 102°; hydrogen bond O7-H···O10 2.08 Å | 8.74

CN(C)C[C@@H](CO)c1ccc(C#N)cc1:

1: C1-N2-C4-C5 -171°; N2-C4-C5-C6 43°; C4-C5-C6-O7 39°; C5-C6-O7-H27 -69°; C4-C5-C8-C9 -78°; hydrogen bond O7-H···N2 2.20 Å | 0.00
2: C1-N2-C4-C5 159°; N2-C4-C5-C6 -56°; C4-C5-C6-O7 64°; C5-C6-O7-H27 -46°; C4-C5-C8-C9 -118°; hydrogen bond O7-H···N2 1.91 Å | 1.68
3: C1-N2-C4-C5 -158°; N2-C4-C5-C6 68°; C4-C5-C6-O7 64°; C5-C6-O7-H27 72°; C4-C5-C8-C9 -40° | 9.12

CN(C)C[C@@H](CO)c1ccc(Cl)cc1:

1: C1-N2-C4-C5 -165°; N2-C4-C5-C6 58°; C4-C5-C6-O7 -66°; C5-C6-O7-H26 49°; C4-C5-C8-C9 116°; hydrogen bond O7-H···N2 1.95 Å | 0.00
2: C1-N2-C4-C5 158°; N2-C4-C5-C6 -58°; C4-C5-C6-O7 63°; C5-C6-O7-H26 -43°; C4-C5-C8-C9 -117°; hydrogen bond O7-H···N2 1.91 Å | 6.44
3: C1-N2-C4-C5 67°; N2-C4-C5-C6 54°; C4-C5-C6-O7 -178°; C5-C6-O7-H26 -58°; C4-C5-C8-C9 117° | 11.42
4: C1-N2-C4-C5 -62°; N2-C4-C5-C6 -171°; C4-C5-C6-O7 -173°; C5-C6-O7-H26 -59°; C4-C5-C8-C9 134° | 12.92

CN(C)C[C@@H](Cl)CO:

1: C1-N2-C4-C5 -74°; N2-C4-C5-Cl6 -179°; C4-C5-C7-O8 69°; C5-C7-O8-H20 -52°; hydrogen bond O8-H···N2 1.98 Å | 0.00
2: C1-N2-C4-C5 -84°; N2-C4-C5-Cl6 172°; C4-C5-C7-O8 -59°; C5-C7-O8-H20 -61° | 8.47
3: C1-N2-C4-C5 -69°; N2-C4-C5-Cl6 -178°; C4-C5-C7-O8 178°; C5-C7-O8-H20 59° | 8.79
4: C1-N2-C4-C5 -164°; N2-C4-C5-Cl6 -92°; C4-C5-C7-O8 48°; C5-C7-O8-H20 -71°; hydrogen bond O8-H···N2 2.19 Å | 9.15
5: C1-N2-C4-C5 -69°; N2-C4-C5-Cl6 -167°; C4-C5-C7-O8 -40°; C5-C7-O8-H20 70°; hydrogen bond O8-H···N2 2.28 Å | 11.46

COC(=O)[C@@H](CO)CB(O)O:

1: C1-O2-C3-O4 -1°; O2-C3-C5-C6 161°; C3-C5-C6-O7 66°; C5-C6-O7-H18 -63°; C3-C5-C8-B9 171°; hydrogen bond O7-H···O4 2.10 Å | 0.00
2: C1-O2-C3-O4 -2°; O2-C3-C5-C6 165°; C3-C5-C6-O7 166°; C5-C6-O7-H18 65°; C3-C5-C8-B9 -74°; hydrogen bond O11-H···O7 1.97 Å | 7.30
3: C1-O2-C3-O4 -1°; O2-C3-C5-C6 157°; C3-C5-C6-O7 177°; C5-C6-O7-H18 -173°; C3-C5-C8-B9 169° | 12.20
4: C1-O2-C3-O4 -1°; O2-C3-C5-C6 158°; C3-C5-C6-O7 -162°; C5-C6-O7-H18 -173°; C3-C5-C8-B9 165°; hydrogen bond O11-H···O7 1.78 Å | 12.35
5: C1-O2-C3-O4 0°; O2-C3-C5-C6 137°; C3-C5-C6-O7 -63°; C5-C6-O7-H18 162°; C3-C5-C8-B9 69° | 13.29

COC(=O)[C@@H](CO)CC(C)=O:

1: C1-O2-C3-O4 0°; O2-C3-C5-C6 169°; C3-C5-C6-O7 65°; C5-C6-O7-H18 -67°; C3-C5-C8-C9 164°; hydrogen bond O7-H···O4 2.13 Å | 0.00
2: C1-O2-C3-O4 1°; O2-C3-C5-C6 67°; C3-C5-C6-O7 169°; C5-C6-O7-H18 -80°; C3-C5-C8-C9 -72°; hydrogen bond O7-H···O11 2.02 Å | 2.84
3: C1-O2-C3-O4 3°; O2-C3-C5-C6 -144°; C3-C5-C6-O7 -65°; C5-C6-O7-H18 54°; C3-C5-C8-C9 73°; hydrogen bond O7-H···O4 2.01 Å | 6.92
4: C1-O2-C3-O4 0°; O2-C3-C5-C6 57°; C3-C5-C6-O7 170°; C5-C6-O7-H18 50°; C3-C5-C8-C9 156°; hydrogen bond O7-H···O11 2.22 Å | 7.08